## Computed bond strengths (gas phase, 298.15 K, machine-learned potential, ±1.8 kJ/mol)

### C=CC1CC1CCO

bond	radicals formed	bond dissociation enthalpy (kJ/mol)
C-C	[CH2]C1CC1C=C + [CH2]O	345.7
C-O	[CH2]CC1CC1C=C + [OH]	394.7
C-H	C=C[C]1CC1CCO + [H]	396.7
C-H	C=CC1CC1C[CH]O + [H]	396.9
C-H	C=CC1CC1[CH]CO + [H]	405.9
C-C	C=CC1[CH]C1 + [CH2]CO	409.1
O-H	C=CC1CC1CC[O] + [H]	439.0
C-H	C=CC1C[C]1CCO + [H]	439.3
C-H	C=[C]C1CC1CCO + [H]	445.4
C-H	C=CC1[CH]C1CCO + [H]	452.2
C-C	[CH]=C + OCCC1[CH]C1	458.7
C-H	[CH]=CC1CC1CCO + [H]	466.1

### NCCCOC=O

bond	radicals formed	bond dissociation enthalpy (kJ/mol)
C-C	[CH2]N + [CH2]COC=O	349.1
C-N	[NH2] + [CH2]CCOC=O	360.1
C-C	[CH2]CN + [CH2]OC=O	377.8
C-H	N[CH]CCOC=O + [H]	383.6
C-O	[CH2]CCN + [O]C=O	387.0
C-H	NCC[CH]OC=O + [H]	411.1
C-H	NCCCO[C]=O + [H]	412.2
C-H	NC[CH]COC=O + [H]	415.5
N-H	[NH]CCCOC=O + [H]	415.8
C-O	NCCC[O] + [CH]=O	416.4

### CCOC(=O)CCl

bond	radicals formed	bond dissociation enthalpy (kJ/mol)
C-Cl	[CH2]C(=O)OCC + [Cl]	319.4
C-C	CCO[C]=O + [CH2]Cl	365.7
C-O	[CH2]C + [O]C(=O)CCl	378.3
C-C	[CH3] + [CH2]OC(=O)CCl	380.0
C-H	CCOC(=O)[CH]Cl + [H]	383.1
C-H	C[CH]OC(=O)CCl + [H]	410.9
C-O	CC[O] + O=[C]CCl	412.8
C-H	[CH2]COC(=O)CCl + [H]	430.5

### CC(CN)CCCl

bond	radicals formed	bond dissociation enthalpy (kJ/mol)
C-C	C[CH]CCCl + [CH2]N	340.3
C-Cl	[CH2]CC(C)CN + [Cl]	358.0
C-N	[CH2]C(C)CCCl + [NH2]	360.0
C-C	C[CH]CN + [CH2]CCl	370.4
C-C	[CH3] + NC[CH]CCCl	371.1
C-C	[CH2]C(C)CN + [CH2]Cl	372.3
C-H	CC([CH]N)CCCl + [H]	381.9
C-H	C[C](CN)CCCl + [H]	404.5
C-H	CC(CN)C[CH]Cl + [H]	407.1
C-H	CC([CH]CCl)CN + [H]	413.0
N-H	CC(C[NH])CCCl + [H]	415.4
C-H	[CH2]C(CN)CCCl + [H]	423.1

### C#CCC(=N)N

bond	radicals formed	bond dissociation enthalpy (kJ/mol)
C-C	C#C[CH2] + N=[C]N	328.2
C-H	C#C[CH]C(=N)N + [H]	350.8
N-H	C#CCC(=[N])N + [H]	403.2
C-N	C#CC[C]=N + [NH2]	414.1
N-H	C#CCC([NH])=N + [H]	419.3
C-C	[C]#C + [CH2]C(=N)N	493.7
C-H	[C]#CCC(=N)N + [H]	559.0

### ClC1CCCN1

bond	radicals formed	bond dissociation enthalpy (kJ/mol)
C-Cl	[Cl] + [CH]1CCCN1	346.6
C-H	ClC1CC[CH]N1 + [H]	386.2
C-H	Cl[C]1CCCN1 + [H]	398.1
C-H	ClC1[CH]CCN1 + [H]	403.0
C-H	ClC1C[CH]CN1 + [H]	409.3
N-H	ClC1CCC[N]1 + [H]	409.7

### CSC1=CC(=O)OC1=O

bond	radicals formed	bond dissociation enthalpy (kJ/mol)
C-S	[CH3] + O=C1C=C([S])C(=O)O1	310.3
C-S	C[S] + O=C1[C]=CC(=O)O1	397.0
C-H	[CH2]SC1=CC(=O)OC1=O + [H]	400.5
C-H	CSC1=[C]C(=O)OC1=O + [H]	501.3

### CC(C)CC#CCF

bond	radicals formed	bond dissociation enthalpy (kJ/mol)
C-C	C[CH]C + [CH2]C#CCF	325.2
C-H	CC(C)CC#C[CH]F + [H]	371.3
C-H	CC(C)[CH]C#CCF + [H]	374.2
C-C	[CH3] + C[CH]CC#CCF	376.8
C-H	C[C](C)CC#CCF + [H]	409.6
C-F	[CH2]C#CCC(C)C + [F]	409.8
C-H	[CH2]C(C)CC#CCF + [H]	426.5
C-C	[C]#CCC(C)C + [CH2]F	514.9
C-C	[CH2]C(C)C + [C]#CCF	529.6